# Calculated electron affinities of radicals (gas phase, 298.15 K, ±2 kJ/mol)

radical: anion; electron affinity (kJ/mol)
[NH]c1ccccc1C(=O)O: [NH-]c1ccccc1C(=O)O; 205
Nc1ccccc1C([O])=O: Nc1ccccc1C(=O)[O-]; 361
COC(=O)[CH]C(=O)Cl: COC(=O)[CH-]C(=O)Cl; 334
CCO[C](C#N)C(=O)Nc1nnsc1NOC: CCO[C-](C#N)C(=O)Nc1nnsc1NOC; 267
CCOC(C#N)C(=O)[N]c1nnsc1NOC: CCOC(C#N)C(=O)[N-]c1nnsc1NOC; 336
CCOC(C#N)C(=O)Nc1nnsc1[N]OC: CCOC(C#N)C(=O)Nc1nnsc1[N-]OC; 237
[CH2]C(=O)Oc1cccc(P(C)(C)=O)c1: [CH2-]C(=O)Oc1cccc(P(C)(C)=O)c1; 241
[CH2]C(=O)c1snnc1Br: [CH2-]C(=O)c1snnc1Br; 280
[CH2]S(=O)(=O)c1cocc1C(C)C: [CH2-]S(=O)(=O)c1cocc1C(C)C; 234
C[CH]C(=O)Nc1cccc(F)c1: C[CH-]C(=O)Nc1cccc(F)c1; 178
CCC(=O)[N]c1cccc(F)c1: CCC(=O)[N-]c1cccc(F)c1; 277